## Acidities of C#CCNC(=O)CC(=O)OC, calculated (gas phase, 298.15 K, from a machine-learned potential, ±0.02 eV)

| ion formed | atom | deprotonation enthalpy (eV) |
| --- | --- | --- |
| C#CCNC(=O)[CH-]C(=O)OC | C | 14.850 |
| C#CC[N-]C(=O)CC(=O)OC | N | 15.182 |
| [C-]#CCNC(=O)CC(=O)OC | C | 16.048 |